**Electron affinities of radicals (computed, gas phase, 298.15 K, from a machine-learned potential, ±0.5 kcal/mol)**

| radical | anion | electron affinity (kcal/mol) |
| --- | --- | --- |
| CC(C)(C)C1COC([NH])C1 | CC(C)(C)C1COC([NH-])C1 | 30.7 |
| [C]#CCC(O)(O)Cc1ccco1 | [C-]#CCC(O)(O)Cc1ccco1 | 83.1 |
| C#CCC([O])(O)Cc1ccco1 | C#CCC([O-])(O)Cc1ccco1 | 67.0 |
| CC(C)c1cccc([N]N)c1 | CC(C)c1cccc([N-]N)c1 | 27.1 |
| CC(C)c1cccc(N[NH])c1 | CC(C)c1cccc(N[NH-])c1 | 13.5 |
| [CH2]C(=O)Nc1cccc(C(=O)NCC=O)c1 | [CH2-]C(=O)Nc1cccc(C(=O)NCC=O)c1 | 50.3 |
| CC(=O)[N]c1cccc(C(=O)NCC=O)c1 | CC(=O)[N-]c1cccc(C(=O)NCC=O)c1 | 68.9 |
| CC(=O)Nc1cccc(C(=O)[N]CC=O)c1 | CC(=O)Nc1cccc(C(=O)[N-]CC=O)c1 | 80.2 |
| CC(=O)Nc1cccc(C(=O)N[CH]C=O)c1 | CC(=O)Nc1cccc(C(=O)N[CH-]C=O)c1 | 48.4 |
| [NH]C1CCCC(N[N+](=O)[O-])C1 | [NH-]C1CCCC(N[N+](=O)[O-])C1 | 31.2 |
| COC(=O)c1nc(C[NH])c[nH]1 | COC(=O)c1nc(C[NH-])c[nH]1 | 23.4 |
| COC(=O)C1=NC(CN)=C[N]1 | COC(=O)c1nc(CN)c[n-]1 | 73.4 |
| CC(C)(C)[C]1CC(c2ccccc2)OC1=O | CC(C)(C)[C-]1CC(c2ccccc2)OC1=O | 42.7 |
| CC[N]c1cccc(C(C)C)c1 | CC[N-]c1cccc(C(C)C)c1 | 38.3 |
| C[C](C=O)OC(F)(F)F | C[C-](C=O)OC(F)(F)F | 48.4 |